## Tautomeric equilibria, calculated (isolated molecules, 298.15 K, ±2 kJ/mol)

tautomer A,tautomer B,ΔH (A to B) (kJ/mol),ΔG (A to B) (kJ/mol)
N#Cc1cccc(OCC=O)c1,N#Cc1cccc(OC=CO)c1,19.9,22.6